Bond strengths of C=CC(CF)CC(C=C)C(=O)O, calculated (isolated molecules, 298.15 K, from a machine-learned potential, ±2 kJ/mol)

bond	radicals formed	bond dissociation enthalpy (kJ/mol)
C-C	vinyl radical, [CH]=C + C=CC(C[CH]CF)C(=O)O	417.5
C-C	C=C[CH]CC(C=C)C(=O)O + [CH2]F	321.4
C-F	[CH2]C(C=C)CC(C=C)C(=O)O + fluorine atom, [F]	472.5
C-C	C=C[CH]CF + [CH2]C(C=C)C(=O)O	319.7
C-C	[CH2]C(C=C)CF + C=C[CH]C(=O)O	296.4
C-C	C=CC(CF)C[CH]C(=O)O + vinyl radical, [CH]=C	388.8
C-C	C=C[CH]CC(C=C)CF + O=[C]O	323.8
C-O	C=CC([C]=O)CC(C=C)CF + hydroxyl radical, [OH]	458.3
C-H	[CH]=CC(CF)CC(C=C)C(=O)O + hydrogen atom, [H]	465.7
C-H	C=[C]C(CF)CC(C=C)C(=O)O + hydrogen atom, [H]	452.6
C-H	C=C[C](CF)CC(C=C)C(=O)O + hydrogen atom, [H]	359.3
C-H	C=CC([CH]F)CC(C=C)C(=O)O + hydrogen atom, [H]	419.8
C-H	C=CC([CH]C(C=C)C(=O)O)CF + hydrogen atom, [H]	422.8
C-H	C=C[C](CC(C=C)CF)C(=O)O + hydrogen atom, [H]	331.4
C-H	C=[C]C(CC(C=C)CF)C(=O)O + hydrogen atom, [H]	455.7
C-H	[CH]=CC(CC(C=C)CF)C(=O)O + hydrogen atom, [H]	466.2
O-H	C=CC(CF)CC(C=C)C([O])=O + hydrogen atom, [H]	458.1